Geometry and vibrations, computed (gas phase, Å, at the energy minimum):

CC(=O)OC/C=C\C(=O)CS, C7H10O3S:

21
CC(=O)OC/C=C\C(=O)CS
C -2.651 0.644 -3.288
H 1.885 0.134 3.930
H 4.006 -0.327 2.421
H -3.706 0.402 -3.232
C 1.243 -0.062 1.901
C 0.151 -0.622 -0.243
H -0.210 -1.380 -0.926
S 3.398 -1.433 2.866
O -0.728 0.832 -1.954
C -0.069 0.793 -0.678
H -2.144 -0.039 -3.967
H 0.873 1.312 -0.828
H -2.516 1.652 -3.673
O -2.627 0.237 -0.914
C -2.043 0.541 -1.922
C 1.794 -0.646 3.182
H 1.152 -1.444 3.553
H 0.861 -2.069 1.097
H -0.650 1.344 0.058
O 1.233 1.144 1.729
C 0.747 -1.013 0.890

Harmonic vibrations (cm^-1): 16, 39, 43, 72, 81, 91, 156, 170, 246, 293, 318, 346, 376, 433, 500, 604, 617, 642, 694, 749, 793, 812, 851, 879, 974, 1001, 1014, 1051, 1057, 1074, 1089, 1136, 1235, 1240, 1264, 1274, 1300, 1375, 1413, 1449, 1459, 1465, 1481, 1488, 1668, 1736, 1800, 2703, 3067, 3079, 3092, 3142, 3147, 3156, 3171, 3182, 3194
Zero-point energy: 423.4 kJ/mol
Entropy at 298.15 K (vibrations below 60 cm^-1 counted as 60): 478.7 J/(mol K)
Rotational constants (GHz): 3.286, 0.318, 0.315

NNc1cn[nH]c1, C3H6N4:

13
NNc1cn[nH]c1
H -1.029 1.320 -1.491
H -0.277 -0.632 1.746
N 2.118 -0.840 -0.454
C 1.180 -0.211 -1.156
H 1.366 0.061 -2.181
C 0.301 -0.541 0.845
H -2.604 0.294 0.521
N -2.047 1.072 0.194
H 2.099 -1.495 1.458
N 1.567 -1.033 0.746
H -1.503 1.414 0.982
C 0.014 0.005 -0.388
N -1.185 0.586 -0.819

Harmonic vibrations (cm^-1): 93, 222, 278, 398, 461, 467, 618, 654, 690, 752, 807, 845, 945, 946, 1022, 1072, 1155, 1173, 1261, 1323, 1340, 1382, 1417, 1492, 1538, 1640, 1688, 3254, 3278, 3428, 3556, 3584, 3697
Zero-point energy: 278.0 kJ/mol
Entropy at 298.15 K (vibrations below 60 cm^-1 counted as 60): 328.8 J/(mol K)
Rotational constants (GHz): 7.690, 1.977, 1.597

CCO[C@@H]1CN[C@@](F)([N+](=O)[O-])C[C@@H]1Cl, C7H12ClFN2O3:

26
CCO[C@@H]1CN[C@@](F)([N+](=O)[O-])C[C@@H]1Cl
F -1.189 2.651 -1.382
C 1.001 1.022 0.107
H 0.074 -0.743 0.788
H -2.617 0.570 -1.066
C -1.348 1.866 -0.256
H 0.233 2.968 0.662
C 1.323 -2.562 -0.317
H 0.273 -2.859 -0.405
C -0.109 1.938 0.609
H 2.906 -2.590 1.133
H -1.142 -1.274 -1.294
O 1.476 -1.190 -0.664
O -3.615 2.416 -0.120
O -2.333 3.160 1.467
C 1.853 -2.857 1.071
H 1.748 -3.918 1.296
N -1.753 0.557 -0.541
H -0.359 0.093 -2.101
H 1.788 0.957 0.853
C 0.451 -0.368 -0.172
Cl 1.790 1.700 -1.348
N -2.541 2.541 0.440
H 1.310 -2.300 1.834
C -0.717 -0.285 -1.141
H -0.390 1.621 1.612
H 1.886 -3.117 -1.065

Harmonic vibrations (cm^-1): 41, 48, 61, 99, 113, 136, 175, 226, 241, 251, 276, 296, 342, 399, 413, 417, 441, 531, 545, 575, 618, 694, 738, 769, 804, 825, 832, 868, 902, 978, 1008, 1018, 1038, 1078, 1087, 1114, 1123, 1154, 1165, 1213, 1227, 1271, 1275, 1316, 1327, 1338, 1357, 1385, 1398, 1400, 1414, 1423, 1432, 1468, 1497, 1502, 1508, 1516, 1522, 1629, 2996, 3020, 3043, 3048, 3087, 3101, 3115, 3119, 3121, 3134, 3152, 3554
Zero-point energy: 540.4 kJ/mol
Entropy at 298.15 K (vibrations below 60 cm^-1 counted as 60): 492.6 J/(mol K)
Rotational constants (GHz): 1.032, 0.378, 0.330

CCO[C@@H]1CN[C@@](F)([N+](=O)[O-])C[C@H]1Cl, C7H12ClFN2O3:

26
CCO[C@@H]1CN[C@@](F)([N+](=O)[O-])C[C@H]1Cl
H -2.572 0.072 0.422
H 1.846 0.435 -2.226
F -0.576 0.488 2.991
H -2.403 -0.878 1.898
O -1.901 2.917 2.851
H 3.010 -1.228 -3.663
C -0.775 -1.103 0.493
C 1.530 -0.614 -2.242
H 1.341 0.519 1.111
Cl -1.543 -2.427 -0.421
C 0.637 0.922 0.377
N -2.312 1.854 2.421
H 1.181 1.594 -0.284
H 0.687 -0.701 -2.935
O -3.465 1.471 2.427
O 1.113 -1.021 -0.947
C 2.671 -1.504 -2.666
H -0.574 0.141 -1.231
C -1.247 0.916 1.850
C 0.067 -0.242 -0.428
H -0.134 2.519 1.467
N -0.448 1.681 0.995
C -1.864 -0.281 1.168
H 3.505 -1.409 -1.975
H -0.124 -1.578 1.227
H 2.351 -2.544 -2.681

Harmonic vibrations (cm^-1): 41, 47, 52, 62, 103, 158, 168, 212, 229, 245, 262, 292, 320, 372, 407, 424, 442, 466, 499, 582, 597, 741, 752, 784, 824, 834, 840, 874, 912, 972, 996, 1046, 1067, 1092, 1106, 1136, 1147, 1164, 1176, 1192, 1232, 1246, 1292, 1311, 1314, 1330, 1358, 1368, 1397, 1399, 1412, 1426, 1452, 1481, 1492, 1505, 1509, 1520, 1532, 1630, 2996, 3013, 3030, 3036, 3053, 3095, 3104, 3118, 3133, 3140, 3159, 3551
Zero-point energy: 539.9 kJ/mol
Entropy at 298.15 K (vibrations below 60 cm^-1 counted as 60): 500.2 J/(mol K)
Rotational constants (GHz): 1.089, 0.347, 0.288

CCO[C@@H]1CN[C@](F)([N+](=O)[O-])C[C@@H]1Cl, C7H12ClFN2O3:

26
CCO[C@@H]1CN[C@](F)([N+](=O)[O-])C[C@@H]1Cl
N 1.116 0.136 -1.314
N 2.133 2.252 -1.173
H 0.283 1.730 0.745
H -0.551 -0.694 -2.353
C 0.810 1.494 -1.306
H -0.403 -1.413 3.499
H -0.115 -2.713 0.750
O 2.168 3.201 -0.415
H -1.653 -2.274 1.511
H 1.842 -0.063 -1.988
H -0.043 -3.121 3.209
C 0.063 -2.114 2.810
C -0.172 1.887 -0.229
H -1.884 1.177 -1.330
C -0.589 -2.020 1.453
H 0.344 -1.783 -1.288
C -1.017 -0.463 -0.269
C -0.029 -0.766 -1.393
O -0.453 -0.685 0.997
O 3.047 1.854 -1.873
H -1.913 -1.078 -0.406
C -1.401 1.004 -0.370
Cl -2.605 1.434 0.869
H 1.123 -1.877 2.738
H -0.429 2.936 -0.342
F 0.328 1.957 -2.533

Harmonic vibrations (cm^-1): 38, 43, 49, 74, 110, 145, 169, 202, 242, 252, 261, 306, 335, 365, 388, 418, 446, 460, 573, 576, 670, 729, 745, 776, 825, 831, 867, 882, 910, 946, 970, 999, 1024, 1078, 1099, 1125, 1149, 1159, 1182, 1191, 1222, 1276, 1282, 1310, 1311, 1342, 1370, 1380, 1390, 1400, 1412, 1428, 1449, 1480, 1493, 1507, 1510, 1516, 1532, 1631, 2992, 3007, 3024, 3029, 3053, 3100, 3107, 3110, 3134, 3140, 3169, 3564
Zero-point energy: 540.0 kJ/mol
Entropy at 298.15 K (vibrations below 60 cm^-1 counted as 60): 497.1 J/(mol K)
Rotational constants (GHz): 0.833, 0.417, 0.351

Cc1ncc(C(=O)O[C@@H](/C=N/O)CS)cc1CCO, C12H16N2O4S:

35
Cc1ncc(C(=O)O[C@@H](/C=N/O)CS)cc1CCO
H 2.674 -0.671 4.183
H -0.616 1.754 -3.266
H 2.233 1.616 -6.449
H -0.978 1.352 1.534
N 1.807 -1.307 1.266
C 0.523 0.353 -4.392
H 0.813 -0.682 -4.561
H 1.437 -1.906 4.353
O -2.345 -0.352 3.727
H -1.487 -0.025 5.510
C -1.178 -0.375 4.527
H -2.127 -0.722 2.868
H -0.484 1.547 3.911
C -1.830 0.005 -3.618
C 0.211 0.143 0.226
C -0.081 0.537 3.979
H -0.803 -1.397 4.635
C -0.490 0.677 -3.349
C 1.218 -0.813 0.175
N 1.021 1.304 -5.074
H 0.748 0.557 4.688
C 2.127 -1.447 3.646
S -2.691 0.706 -5.043
C -0.429 0.704 -0.987
O -1.284 1.553 -0.971
C 1.407 -0.869 2.464
O 1.924 0.815 -6.019
H -2.489 0.184 -2.771
H 2.831 -2.196 3.298
H -1.698 -1.069 -3.735
C 0.390 0.094 2.623
H 1.569 -1.190 -0.775
C -0.202 0.600 1.475
H -1.780 0.371 -5.963
O 0.056 0.153 -2.117

Harmonic vibrations (cm^-1): 16, 26, 46, 51, 65, 77, 88, 107, 108, 126, 147, 165, 196, 203, 227, 245, 258, 292, 309, 312, 342, 356, 389, 430, 437, 462, 473, 482, 528, 558, 573, 609, 655, 734, 753, 759, 780, 816, 833, 878, 912, 941, 955, 960, 974, 983, 990, 1013, 1028, 1050, 1060, 1082, 1090, 1132, 1163, 1174, 1208, 1221, 1227, 1264, 1276, 1279, 1285, 1289, 1324, 1352, 1363, 1371, 1390, 1410, 1418, 1441, 1457, 1477, 1478, 1493, 1496, 1504, 1515, 1608, 1650, 1706, 1778, 2704, 3020, 3043, 3055, 3071, 3105, 3107, 3112, 3121, 3127, 3139, 3160, 3191, 3203, 3826, 3838
Zero-point energy: 720.9 kJ/mol
Entropy at 298.15 K (vibrations below 60 cm^-1 counted as 60): 623.6 J/(mol K)
Rotational constants (GHz): 0.649, 0.136, 0.118